Computed effects of one substituent (isolated molecules, 298.15 K, ±0.6 kcal/mol)

**Bond dissociation enthalpy**

substituent	molecule	product	bond dissociation enthalpy (kcal/mol)
phenyl	COC(=O)CCCCc1ccccc1	[CH2]C(=O)OC + [CH2]CCc1ccccc1	85.9
amino	COC(=O)CCCCN	[CH2]C(=O)OC + [CH2]CCN	86.0
hydroxy	COC(=O)CCCCO	[CH2]C(=O)OC + [CH2]CCO	86.2
benzyl	COC(=O)CCCCCc1ccccc1	[CH2]C(=O)OC + [CH2]CCCc1ccccc1	86.5
acetamido	COC(=O)CCCCNC(C)=O	[CH2]C(=O)OC + [CH2]CCNC(C)=O	87.0

**Proton affinity**

substituent	molecule	product	proton affinity (kcal/mol)
cyano	CC(=O)NCNC(=O)NCC#N	CC(=O)NCNC(=[OH+])NCC#N	221.4
chloro	CC(=O)NCNC(=O)NCCl	CC(=O)NCNC(=[OH+])NCCl	222.8
acetoxy	CC(=O)NCNC(=O)NCOC(C)=O	CC(=O)NCNC(=[OH+])NCOC(C)=O	226.8
isopropyl	CC(=O)NCNC(=O)NCC(C)C	CC(=O)NCNC(=[OH+])NCC(C)C	230.7
carbamoyl	CC(=O)NCNC(=O)NCC(N)=O	CC(=O)NCNC(=[OH+])NCC(N)=O	232.2